**Conformers (computed, gas phase, atoms numbered as in the SMILES, hydrogens last, from a machine-learned potential, ±0.1 kcal/mol)**

C=C(CN)O/N=C/c1csc(C(=O)NP(C)C)n1

conformer: shape | energy above the lowest (kcal/mol)
1: C1-C2-C3-N4 115°; C2-C3-N4-H23 -56°; C1-C2-O5-N6 -2°; C2-O5-N6-C7 180°; N6-C7-C8-C9 -178° | 0.00
2: C1-C2-C3-N4 -114°; C2-C3-N4-H23 -60°; C1-C2-O5-N6 2°; C2-O5-N6-C7 -177°; N6-C7-C8-C9 0° | 0.64
3: C1-C2-C3-N4 -8°; C2-C3-N4-H23 172°; C1-C2-O5-N6 -153°; C2-O5-N6-C7 178°; N6-C7-C8-C9 1° | 0.73
4: C1-C2-C3-N4 -112°; C2-C3-N4-H23 66°; C1-C2-O5-N6 3°; C2-O5-N6-C7 178°; N6-C7-C8-C9 179° | 1.66
5: C1-C2-C3-N4 114°; C2-C3-N4-H23 -53°; C1-C2-O5-N6 175°; C2-O5-N6-C7 -176°; N6-C7-C8-C9 -178° | 2.08

C=C(CN)c1n[nH]c(F)n1

1: C1-C2-C3-N4 -113°; C2-C3-N4-H15 -63°; C1-C2-C5-N6 -179° | 0.00
2: C1-C2-C3-N4 0°; C2-C3-N4-H15 -60°; C1-C2-C5-N6 180° | 0.70
3: C1-C2-C3-N4 5°; C2-C3-N4-H15 70°; C1-C2-C5-N6 179° | 0.96
4: C1-C2-C3-N4 -113°; C2-C3-N4-H15 -64°; C1-C2-C5-N6 -5° | 1.13
5: C1-C2-C3-N4 116°; C2-C3-N4-H15 70°; C1-C2-C5-N6 179° | 1.25

C=C(CN)c1nc(N)n[nH]1

1: C1-C2-C3-N4 127°; C2-C3-N4-H15 -65°; C1-C2-C5-N6 15°; N6-C7-N8-H17 158°; hydrogen bond N10-H···N4 2.18 Å | 0.00
2: C1-C2-C3-N4 119°; C2-C3-N4-H15 64°; C1-C2-C5-N6 164°; N6-C7-N8-H17 -29° | 2.47
3: C1-C2-C3-N4 -7°; C2-C3-N4-H15 -73°; C1-C2-C5-N6 158°; N6-C7-N8-H17 -28° | 3.47

C=C(CN)n1nnc([C@@](N)(Nc2ccc(Cl)cc2C(=O)O)OC)n1

1: C1-C2-C3-N4 110°; C2-C3-N4-H29 -47°; C1-C2-N5-N6 10°; N7-C8-C9-N10 74°; C8-C9-N10-H31 -66°; hydrogen bond N11-H···O20 1.85 Å | 0.00
2: C1-C2-C3-N4 116°; C2-C3-N4-H29 68°; C1-C2-N5-N6 -14°; N7-C8-C9-N10 137°; C8-C9-N10-H31 166°; hydrogen bond N11-H···O20 1.85 Å | 1.11
3: C1-C2-C3-N4 110°; C2-C3-N4-H29 164°; C1-C2-N5-N6 162°; N7-C8-C9-N10 37°; C8-C9-N10-H31 -174°; hydrogen bond N11-H···O20 1.86 Å | 1.34
4: C1-C2-C3-N4 -110°; C2-C3-N4-H29 -164°; C1-C2-N5-N6 -160°; N7-C8-C9-N10 -41°; C8-C9-N10-H31 33°; hydrogen bond N10-H···N7 2.29 Å; hydrogen bond N11-H···O20 1.85 Å | 2.54
5: C1-C2-C3-N4 -5°; C2-C3-N4-H29 165°; C1-C2-N5-N6 -174°; N7-C8-C9-N10 -144°; C8-C9-N10-H31 62°; hydrogen bond N11-H···N7 2.22 Å | 3.15